Calculated positions (Å), relaxed molecules. Atoms in the order of the SMILES, hydrogens last

COc1ccc(C[C@@H](CO)C(N)=O)cc1

atom,x (Å),y (Å),z (Å)
C1,3.078,2.361,2.913
O2,2.033,2.816,2.075
C3,1.538,1.925,1.175
C4,1.991,0.620,1.022
C5,1.400,-0.205,0.063
C6,0.369,0.243,-0.751
C7,-0.311,-0.677,-1.726
C8,-1.745,-1.044,-1.300
C9,-2.437,-1.902,-2.359
O10,-1.727,-3.081,-2.657
C11,-1.731,-1.777,0.029
N12,-1.834,-1.004,1.139
O13,-1.649,-2.997,0.100
C14,-0.064,1.564,-0.588
C15,0.504,2.396,0.360
H16,2.755,1.517,3.524
H17,3.332,3.196,3.554
H18,3.954,2.070,2.330
H19,2.794,0.232,1.631
H20,1.753,-1.223,-0.041
H21,-0.372,-0.209,-2.711
H22,0.262,-1.595,-1.844
H23,-2.321,-0.122,-1.181
H24,-3.455,-2.131,-2.026
H25,-2.507,-1.333,-3.286
H26,-1.620,-3.531,-1.808
H27,-1.647,-0.019,1.072
H28,-1.658,-1.455,2.020
H29,-0.858,1.950,-1.217
H30,0.174,3.418,0.484

C=C(CC#N)CO/C=C\Cl

atom,x (Å),y (Å),z (Å)
C1,-2.072,-0.261,0.322
C2,-0.863,-0.598,-0.124
C3,-0.370,-0.323,-1.524
C4,-1.357,0.354,-2.358
N5,-2.156,0.889,-2.998
C6,0.136,-1.296,0.751
O7,1.403,-0.639,0.725
C8,1.395,0.581,1.313
C9,2.221,1.558,0.948
Cl10,3.326,1.392,-0.358
H11,-2.801,0.219,-0.315
H12,-2.357,-0.472,1.344
H13,-0.084,-1.260,-2.007
H14,0.535,0.287,-1.480
H15,0.342,-2.301,0.387
H16,-0.236,-1.362,1.776
H17,0.698,0.733,2.130
H18,2.245,2.501,1.466

CP(C)CO/C=C\c1ccc(N)cc1

atom,x (Å),y (Å),z (Å)
C1,1.963,2.203,-1.918
P2,1.003,1.631,-3.373
C3,-0.692,2.069,-2.825
C4,0.974,-0.175,-3.024
O5,0.534,-0.459,-1.699
C6,0.487,-1.786,-1.398
C7,0.146,-2.264,-0.195
C8,-0.232,-1.542,1.016
C9,-0.354,-0.148,1.100
C10,-0.725,0.469,2.286
C11,-0.988,-0.279,3.434
N12,-1.302,0.350,4.643
C13,-0.870,-1.668,3.363
C14,-0.501,-2.280,2.176
H15,1.946,3.293,-1.897
H16,3.000,1.886,-2.017
H17,1.558,1.818,-0.983
H18,-0.910,1.691,-1.828
H19,-1.420,1.664,-3.528
H20,-0.791,3.154,-2.829
H21,0.309,-0.655,-3.749
H22,1.983,-0.572,-3.176
H23,0.744,-2.456,-2.210
H24,0.157,-3.344,-0.120
H25,-0.159,0.455,0.228
H26,-0.808,1.549,2.324
H27,-1.825,-0.228,5.280
H28,-1.736,1.251,4.535
H29,-1.068,-2.267,4.242
H30,-0.421,-3.359,2.144

C=C[C@@H](OC/C=C/Oc1ccccc1)[C@@H]1CO1

atom,x (Å),y (Å),z (Å)
C1,-2.483,1.085,3.603
C2,-2.790,0.906,2.321
C3,-2.220,-0.179,1.455
O4,-1.359,-1.002,2.205
C5,-0.247,-1.510,1.461
C6,0.763,-0.452,1.170
C7,1.036,-0.075,-0.076
O8,1.892,0.955,-0.339
C9,2.516,0.968,-1.562
C10,2.892,2.218,-2.046
C11,3.558,2.306,-3.259
C12,3.844,1.158,-3.993
C13,3.467,-0.082,-3.496
C14,2.806,-0.189,-2.274
C15,-3.355,-0.977,0.846
C16,-3.791,-2.242,1.423
O17,-3.009,-2.208,0.216
H18,-2.935,1.885,4.172
H19,-1.776,0.437,4.098
H20,-3.503,1.562,1.835
H21,-1.662,0.291,0.636
H22,0.176,-2.283,2.101
H23,-0.598,-1.981,0.541
H24,1.258,0.037,2.000
H25,0.564,-0.526,-0.942
H26,2.657,3.097,-1.463
H27,3.850,3.278,-3.634
H28,4.361,1.232,-4.938
H29,3.696,-0.981,-4.052
H30,2.544,-1.158,-1.877
H31,-4.078,-0.384,0.293
H32,-3.262,-2.621,2.286
H33,-4.814,-2.566,1.287